Reaction enthalpies from bond strengths (calculated, gas phase, 298.15 K, bond dissociation enthalpies in kJ/mol, machine-learned potential, ±3 kJ/mol)

FC(F)(F)c1ccc(C=CCBr)cc1 + OO -> OC=Cc1ccc(C(F)(F)F)cc1 + OCBr: ΔH -222 kJ/mol
  broken: C-C in FC(F)(F)c1ccc(C=CCBr)cc1 422, O-O in OO 210
  formed: C-O in OC=Cc1ccc(C(F)(F)F)cc1 457, C-O in OCBr 397